# Bonds broken and formed, computed (gas phase, 298.15 K, bond dissociation enthalpies in kJ/mol, ±2 kJ/mol)

CC#CC(O)CC(=O)CC(C)C + C (methane) -> CC (ethane) + C#CC(O)CC(=O)CC(C)C
Broken: C-C in CC#CC(O)CC(=O)CC(C)C 525, C-H in C (methane) 438
Formed: C-C in CC (ethane) 377, C-H in C#CC(O)CC(=O)CC(C)C 555
ΔH = 963 - 932 = 31 kJ/mol

CC(=O)CC(=O)CC(O)c1ccccc1 + F (hydrogen fluoride) -> Fc1ccccc1 (fluorobenzene) + CC(=O)CC(=O)CCO
Broken: C-C in CC(=O)CC(=O)CC(O)c1ccccc1 417, F-H in F (hydrogen fluoride) 570
Formed: C-F in Fc1ccccc1 (fluorobenzene) 530, C-H in CC(=O)CC(=O)CCO 397
ΔH = 987 - 927 = 60 kJ/mol